**Conformers, calculated (gas phase, atoms numbered as in the SMILES, hydrogens last, from a machine-learned potential, ±0.004 eV)**

Nc1ccc2nc(S[C@H](c3cnsc3)C(F)F)oc2c1

conformer,shape,relative energy (eV)
1,H21-N1-C2-C3 156°; N6-C7-S8-C9 -2°; C7-S8-C9-C10 -160°; S8-C9-C10-C11 106°; S8-C9-C15-F16 -177°,0.000
2,H21-N1-C2-C3 -26°; N6-C7-S8-C9 -2°; C7-S8-C9-C10 -158°; S8-C9-C10-C11 -56°; S8-C9-C15-F16 -175°,0.015
3,H21-N1-C2-C3 156°; N6-C7-S8-C9 -7°; C7-S8-C9-C10 -81°; S8-C9-C10-C11 111°; S8-C9-C15-F16 180°,0.035
4,H21-N1-C2-C3 -156°; N6-C7-S8-C9 -7°; C7-S8-C9-C10 -78°; S8-C9-C10-C11 111°; S8-C9-C15-F16 54°,0.038
5,H21-N1-C2-C3 -26°; N6-C7-S8-C9 -6°; C7-S8-C9-C10 -79°; S8-C9-C10-C11 117°; S8-C9-C15-F16 -179°,0.039

C=C[C@H](SC#N)c1ccc(C#N)cc1

conformer,shape,relative energy (eV)
1,C1-C2-C3-S4 -107°; C2-C3-S4-C5 61°; C2-C3-C7-C8 -123°,0.000
2,C1-C2-C3-S4 -1°; C2-C3-S4-C5 -69°; C2-C3-C7-C8 -143°,0.021
3,C1-C2-C3-S4 -119°; C2-C3-S4-C5 -65°; C2-C3-C7-C8 32°,0.026
4,C1-C2-C3-S4 3°; C2-C3-S4-C5 174°; C2-C3-C7-C8 -137°,0.032
5,C1-C2-C3-S4 5°; C2-C3-S4-C5 66°; C2-C3-C7-C8 -136°,0.036

C[C@H](Cc1ccccc1)OC(=O)CC=O

conformer,shape,relative energy (eV)
1,C1-C2-C3-C4 -176°; C2-C3-C4-C5 -83°; C1-C2-O10-C11 -136°; C2-O10-C11-O12 7°; O10-C11-C13-C14 122°,0.000
2,C1-C2-C3-C4 71°; C2-C3-C4-C5 74°; C1-C2-O10-C11 -158°; C2-O10-C11-O12 5°; O10-C11-C13-C14 82°,0.042
3,C1-C2-C3-C4 69°; C2-C3-C4-C5 75°; C1-C2-O10-C11 -157°; C2-O10-C11-O12 1°; O10-C11-C13-C14 -173°,0.044
4,C1-C2-C3-C4 177°; C2-C3-C4-C5 -85°; C1-C2-O10-C11 -86°; C2-O10-C11-O12 2°; O10-C11-C13-C14 171°,0.056
5,C1-C2-C3-C4 180°; C2-C3-C4-C5 -80°; C1-C2-O10-C11 -81°; C2-O10-C11-O12 -3°; O10-C11-C13-C14 -79°,0.060

CC(=O)N1CC[C@H](c2ccccc2)CC1=O

conformer,shape,relative energy (eV)
1,C1-C2-N4-C5 175°; C6-C7-C8-C9 -52°,0.000
2,C1-C2-N4-C5 -179°; C6-C7-C8-C9 -60°,0.048

C=CCC#CCC=C

conformer,shape,relative energy (eV)
1,C1-C2-C3-C4 1°; C5-C6-C7-C8 1°,0.000
2,C1-C2-C3-C4 1°; C5-C6-C7-C8 1°,0.011
3,C1-C2-C3-C4 0°; C5-C6-C7-C8 -123°,0.032
4,C1-C2-C3-C4 0°; C5-C6-C7-C8 123°,0.040
5,C1-C2-C3-C4 -123°; C5-C6-C7-C8 0°,0.042

CC(=O)NCCOc1cnnc(C(=O)Oc2nnoc2N(C)C)c1

conformer,shape,relative energy (eV)
1,C1-C2-N4-C5 -178°; C2-N4-C5-C6 79°; N4-C5-C6-O7 64°; C5-C6-O7-C8 -178°; C6-O7-C8-C9 179°,0.000
2,C1-C2-N4-C5 178°; C2-N4-C5-C6 -78°; N4-C5-C6-O7 -65°; C5-C6-O7-C8 175°; C6-O7-C8-C9 -179°,0.001
3,C1-C2-N4-C5 -176°; C2-N4-C5-C6 76°; N4-C5-C6-O7 65°; C5-C6-O7-C8 -176°; C6-O7-C8-C9 -2°,0.037
4,C1-C2-N4-C5 -179°; C2-N4-C5-C6 -78°; N4-C5-C6-O7 -180°; C5-C6-O7-C8 180°; C6-O7-C8-C9 -180°,0.055
5,C1-C2-N4-C5 179°; C2-N4-C5-C6 -77°; N4-C5-C6-O7 -63°; C5-C6-O7-C8 -80°; C6-O7-C8-C9 -2°,0.165